Bond dissociation enthalpy by substituent (computed, isolated molecules, 298.15 K, from a machine-learned potential, ±3 kJ/mol)

substituent: molecule; product; bond dissociation enthalpy (kJ/mol)
- carbamoyl: NC(=O)c1ccc(C2CC2)s1; NC(=O)c1[c]cc(C2CC2)s1 + [H]; 477.9
- 4-cyanophenyl: N#Cc1ccc(-c2ccc(C3CC3)s2)cc1; N#Cc1ccc(-c2[c]cc(C3CC3)s2)cc1 + [H]; 480.0
- 4-aminophenyl: Nc1ccc(-c2ccc(C3CC3)s2)cc1; Nc1ccc(-c2[c]cc(C3CC3)s2)cc1 + [H]; 480.0
- phenyl: c1ccc(-c2ccc(C3CC3)s2)cc1; [c]1cc(C2CC2)sc1-c1ccccc1 + [H]; 480.1
- acetyl: CC(=O)c1ccc(C2CC2)s1; CC(=O)c1[c]cc(C2CC2)s1 + [H]; 480.6
- isopropyl: CC(C)c1ccc(C2CC2)s1; CC(C)c1[c]cc(C2CC2)s1 + [H]; 480.9
- aminomethyl: NCc1ccc(C2CC2)s1; NCc1[c]cc(C2CC2)s1 + [H]; 480.9
- benzyl: c1ccc(Cc2ccc(C3CC3)s2)cc1; [c]1cc(C2CC2)sc1Cc1ccccc1 + [H]; 481.4
- hydroxymethyl: OCc1ccc(C2CC2)s1; OCc1[c]cc(C2CC2)s1 + [H]; 481.7
- H: 2-cyclopropylthiophene, c1csc(C2CC2)c1; [c]1csc(C2CC2)c1 + [H]; 481.8
- dimethylamino: CN(C)c1ccc(C2CC2)s1; CN(C)c1[c]cc(C2CC2)s1 + [H]; 482.7
- formyl: O=Cc1ccc(C2CC2)s1; O=Cc1[c]cc(C2CC2)s1 + [H]; 484.0
- oxiranyl: c1cc(C2CO2)sc1C1CC1; [c]1cc(C2CC2)sc1C1CO1 + [H]; 484.3
- acetamido: CC(=O)Nc1ccc(C2CC2)s1; CC(=O)Nc1[c]cc(C2CC2)s1 + [H]; 484.6
- mercapto: Sc1ccc(C2CC2)s1; Sc1[c]cc(C2CC2)s1 + [H]; 485.2
- hydroxy: Oc1ccc(C2CC2)s1; Oc1[c]cc(C2CC2)s1 + [H]; 485.8
- cyano: N#Cc1ccc(C2CC2)s1; N#Cc1[c]cc(C2CC2)s1 + [H]; 488.5

- dimethylamino: CN(C)c1cccc(C(=O)NCC(C)(C)C)c1; CN(C)c1c[c]cc(C(=O)NCC(C)(C)C)c1 + [H]; 469.9
- tert-butyl: CC(C)(C)CNC(=O)c1cccc(C(C)(C)C)c1; CC(C)(C)CNC(=O)c1c[c]cc(C(C)(C)C)c1 + [H]; 470.4
- amino: CC(C)(C)CNC(=O)c1cccc(N)c1; CC(C)(C)CNC(=O)c1c[c]cc(N)c1 + [H]; 471.0
- cyclopropyl: CC(C)(C)CNC(=O)c1cccc(C2CC2)c1; CC(C)(C)CNC(=O)c1c[c]cc(C2CC2)c1 + [H]; 471.1
- ethyl: CCc1cccc(C(=O)NCC(C)(C)C)c1; CCc1c[c]cc(C(=O)NCC(C)(C)C)c1 + [H]; 471.1
- methyl: Cc1cccc(C(=O)NCC(C)(C)C)c1; Cc1c[c]cc(C(=O)NCC(C)(C)C)c1 + [H]; 471.2
- isopropyl: CC(C)c1cccc(C(=O)NCC(C)(C)C)c1; CC(C)c1c[c]cc(C(=O)NCC(C)(C)C)c1 + [H]; 471.3
- aminomethyl: CC(C)(C)CNC(=O)c1cccc(CN)c1; CC(C)(C)CNC(=O)c1c[c]cc(CN)c1 + [H]; 471.3
- hydroxymethyl: CC(C)(C)CNC(=O)c1cccc(CO)c1; CC(C)(C)CNC(=O)c1c[c]cc(CO)c1 + [H]; 471.5
- methylthio: CSc1cccc(C(=O)NCC(C)(C)C)c1; CSc1c[c]cc(C(=O)NCC(C)(C)C)c1 + [H]; 471.6
- methoxy: COc1cccc(C(=O)NCC(C)(C)C)c1; COc1c[c]cc(C(=O)NCC(C)(C)C)c1 + [H]; 471.6
- vinyl: C=Cc1cccc(C(=O)NCC(C)(C)C)c1; C=Cc1c[c]cc(C(=O)NCC(C)(C)C)c1 + [H]; 471.7
- H: CC(C)(C)CNC(=O)c1ccccc1; CC(C)(C)CNC(=O)c1c[c]ccc1 + [H]; 471.7
- acetamido: CC(=O)Nc1cccc(C(=O)NCC(C)(C)C)c1; CC(=O)Nc1c[c]cc(C(=O)NCC(C)(C)C)c1 + [H]; 472.0
- hydroxy: CC(C)(C)CNC(=O)c1cccc(O)c1; CC(C)(C)CNC(=O)c1c[c]cc(O)c1 + [H]; 472.2
- acetyl: CC(=O)c1cccc(C(=O)NCC(C)(C)C)c1; CC(=O)c1c[c]cc(C(=O)NCC(C)(C)C)c1 + [H]; 472.2
- mercapto: CC(C)(C)CNC(=O)c1cccc(S)c1; CC(C)(C)CNC(=O)c1c[c]cc(S)c1 + [H]; 472.2
- bromo: CC(C)(C)CNC(=O)c1cccc(Br)c1; CC(C)(C)CNC(=O)c1c[c]cc(Br)c1 + [H]; 472.2
- chloro: CC(C)(C)CNC(=O)c1cccc(Cl)c1; CC(C)(C)CNC(=O)c1c[c]cc(Cl)c1 + [H]; 472.6
- ethynyl: C#Cc1cccc(C(=O)NCC(C)(C)C)c1; C#Cc1c[c]cc(C(=O)NCC(C)(C)C)c1 + [H]; 472.6
- carbamoyl: CC(C)(C)CNC(=O)c1cccc(C(N)=O)c1; CC(C)(C)CNC(=O)c1c[c]cc(C(N)=O)c1 + [H]; 472.7
- methoxycarbonyl: COC(=O)c1cccc(C(=O)NCC(C)(C)C)c1; COC(=O)c1c[c]cc(C(=O)NCC(C)(C)C)c1 + [H]; 472.8
- acetoxy: CC(=O)Oc1cccc(C(=O)NCC(C)(C)C)c1; CC(=O)Oc1c[c]cc(C(=O)NCC(C)(C)C)c1 + [H]; 472.9
- fluoro: CC(C)(C)CNC(=O)c1cccc(F)c1; CC(C)(C)CNC(=O)c1c[c]cc(F)c1 + [H]; 473.3
- carboxy: CC(C)(C)CNC(=O)c1cccc(C(=O)O)c1; CC(C)(C)CNC(=O)c1c[c]cc(C(=O)O)c1 + [H]; 473.4
- formyl: CC(C)(C)CNC(=O)c1cccc(C=O)c1; CC(C)(C)CNC(=O)c1c[c]cc(C=O)c1 + [H]; 473.5
- methylsulfonyl: CC(C)(C)CNC(=O)c1cccc(S(C)(=O)=O)c1; CC(C)(C)CNC(=O)c1c[c]cc(S(C)(=O)=O)c1 + [H]; 474.0
- trifluoromethyl: CC(C)(C)CNC(=O)c1cccc(C(F)(F)F)c1; CC(C)(C)CNC(=O)c1c[c]cc(C(F)(F)F)c1 + [H]; 474.5
- cyano: CC(C)(C)CNC(=O)c1cccc(C#N)c1; CC(C)(C)CNC(=O)c1c[c]cc(C#N)c1 + [H]; 474.7
- nitro: CC(C)(C)CNC(=O)c1cccc([N+](=O)[O-])c1; CC(C)(C)CNC(=O)c1c[c]cc([N+](=O)[O-])c1 + [H]; 475.2

- dimethylamino: CC(=O)c1cccc(C(=O)OCN(C)C)c1; CC(=O)c1c[c]ccc1 + CN(C)CO[C]=O; 442.6
- methoxy: COCOC(=O)c1cccc(C(C)=O)c1; COCO[C]=O + CC(=O)c1c[c]ccc1; 446.2
- aminomethyl: CC(=O)c1cccc(C(=O)OCCN)c1; CC(=O)c1c[c]ccc1 + NCCO[C]=O; 449.0
- cyclopropyl: CC(=O)c1cccc(C(=O)OCC2CC2)c1; CC(=O)c1c[c]ccc1 + O=[C]OCC1CC1; 449.8
- methylthio: CSCOC(=O)c1cccc(C(C)=O)c1; CSCO[C]=O + CC(=O)c1c[c]ccc1; 449.9
- isopropyl: CC(=O)c1cccc(C(=O)OCC(C)C)c1; CC(=O)c1c[c]ccc1 + CC(C)CO[C]=O; 450.1
- methyl: CCOC(=O)c1cccc(C(C)=O)c1; CCO[C]=O + CC(=O)c1c[c]ccc1; 450.2
- ethyl: CCCOC(=O)c1cccc(C(C)=O)c1; CCCO[C]=O + CC(=O)c1c[c]ccc1; 450.3
- fluoro: CC(=O)c1cccc(C(=O)OCF)c1; CC(=O)c1c[c]ccc1 + O=[C]OCF; 450.5
- vinyl: C=CCOC(=O)c1cccc(C(C)=O)c1; C=CCO[C]=O + CC(=O)c1c[c]ccc1; 450.8
- tert-butyl: CC(=O)c1cccc(C(=O)OCC(C)(C)C)c1; CC(=O)c1c[c]ccc1 + CC(C)(C)CO[C]=O; 450.9
- hydroxymethyl: CC(=O)c1cccc(C(=O)OCCO)c1; CC(=O)c1c[c]ccc1 + O=[C]OCCO; 451.4
- H: COC(=O)c1cccc(C(C)=O)c1; CO[C]=O + CC(=O)c1c[c]ccc1; 451.5
- amino: CC(=O)c1cccc(C(=O)OCN)c1; CC(=O)c1c[c]ccc1 + NCO[C]=O; 451.6
- carbamoyl: CC(=O)c1cccc(C(=O)OCC(N)=O)c1; CC(=O)c1c[c]ccc1 + NC(=O)CO[C]=O; 452.4
- acetoxy: CC(=O)OCOC(=O)c1cccc(C(C)=O)c1; CC(=O)OCO[C]=O + CC(=O)c1c[c]ccc1; 452.7
- ethynyl: C#CCOC(=O)c1cccc(C(C)=O)c1; C#CCO[C]=O + CC(=O)c1c[c]ccc1; 453.4
- chloro: CC(=O)c1cccc(C(=O)OCCl)c1; CC(=O)c1c[c]ccc1 + O=[C]OCCl; 453.8
- mercapto: CC(=O)c1cccc(C(=O)OCS)c1; CC(=O)c1c[c]ccc1 + O=[C]OCS; 454.0
- acetamido: CC(=O)NCOC(=O)c1cccc(C(C)=O)c1; CC(=O)NCO[C]=O + CC(=O)c1c[c]ccc1; 454.3
- bromo: CC(=O)c1cccc(C(=O)OCBr)c1; CC(=O)c1c[c]ccc1 + O=[C]OCBr; 454.5
- hydroxy: CC(=O)c1cccc(C(=O)OCO)c1; CC(=O)c1c[c]ccc1 + O=[C]OCO; 454.8
- acetyl: CC(=O)COC(=O)c1cccc(C(C)=O)c1; CC(=O)CO[C]=O + CC(=O)c1c[c]ccc1; 456.9
- methoxycarbonyl: COC(=O)COC(=O)c1cccc(C(C)=O)c1; COC(=O)CO[C]=O + CC(=O)c1c[c]ccc1; 457.0
- formyl: CC(=O)c1cccc(C(=O)OCC=O)c1; CC(=O)c1c[c]ccc1 + O=[C]OCC=O; 457.5
- methylsulfonyl: CC(=O)c1cccc(C(=O)OCS(C)(=O)=O)c1; CC(=O)c1c[c]ccc1 + CS(=O)(=O)CO[C]=O; 457.5
- carboxy: CC(=O)c1cccc(C(=O)OCC(=O)O)c1; CC(=O)c1c[c]ccc1 + O=[C]OCC(=O)O; 457.5
- trifluoromethyl: CC(=O)c1cccc(C(=O)OCC(F)(F)F)c1; CC(=O)c1c[c]ccc1 + O=[C]OCC(F)(F)F; 457.6
- cyano: CC(=O)c1cccc(C(=O)OCC#N)c1; CC(=O)c1c[c]ccc1 + N#CCO[C]=O; 458.9
- nitro: CC(=O)c1cccc(C(=O)OC[N+](=O)[O-])c1; CC(=O)c1c[c]ccc1 + O=[C]OC[N+](=O)[O-]; 464.3